# Geometry, calculated (isolated molecules, Å, at the energy minimum)

## CC(=O)O[C@@H]1CO[C@H](C(N)=O)C1, C7H11NO4

Rotational constants (GHz): 1.318, 0.877, 0.682

23
CC(=O)O[C@@H]1CO[C@H](C(N)=O)C1
H 2.5672 -0.4182 -0.8437
H 1.3918 -2.8177 -0.0600
C -1.1416 0.4501 -1.6746
C 1.4897 -0.0095 0.9789
C 0.5124 -1.0356 -0.8877
H -2.0411 1.9416 -0.5039
H 1.4385 0.9463 -0.9822
O 0.3704 2.1161 0.9853
C -2.3539 1.2218 -1.2609
O -0.7773 -0.4262 -0.7086
C 0.6617 -2.0565 0.2189
H -3.0964 0.5628 -0.8188
H -1.0472 1.1537 2.8304
C 0.4445 0.9983 1.4632
H 2.4312 0.2516 1.4622
H -0.2854 -2.5315 0.4660
C 1.5969 -0.0302 -0.5370
O -0.5311 0.5856 -2.7015
H -2.7617 1.7447 -2.1184
O 1.1464 -1.3429 1.3651
H 0.5907 -1.4497 -1.8888
H -0.2887 -0.4138 2.7296
N -0.3169 0.5590 2.4863

## C/C(=N\c1ccc(Oc2n[nH]c(N)n2)cc1)[C@@]1(NN)CC[C@@H]1N, C14H20N8O

Rotational constants (GHz): 0.924, 0.081, 0.080

43
C/C(=N\c1ccc(Oc2n[nH]c(N)n2)cc1)[C@@]1(NN)CC[C@@H]1N
H -4.1443 2.1277 -0.5163
C -0.5329 0.0392 -2.4940
H -4.0779 3.6613 -2.4798
N 3.9639 -1.9175 4.8210
H -2.9270 0.5120 -3.5269
N -4.0228 -0.2273 -2.0670
C 3.5481 -2.4910 2.8760
H -1.2795 2.6081 -4.5196
H 5.6445 -3.4079 6.2248
C 1.1338 0.3673 0.7413
C 2.1651 -0.4303 1.2170
C 4.8434 -2.8621 4.4562
C -2.0442 2.9382 -2.6391
H -1.0128 -0.9024 -2.7679
H -2.5424 2.6808 0.0023
N -2.0674 3.0544 -4.0727
C -3.1715 3.6511 -1.8778
H -2.9225 2.6696 -4.4514
N -3.4061 0.8878 -2.7183
N -1.1058 0.6262 -0.1608
C -0.2166 -1.5875 0.3576
H 1.2468 1.4419 0.7079
H -0.4888 0.6574 -3.3906
H -2.9646 4.6541 -1.5146
H 0.6996 -3.4632 0.9048
H 0.4768 -0.1860 -2.1606
H 6.3167 -4.1146 4.8715
C -1.3232 0.7357 -1.4143
H 3.0905 0.0092 1.5571
H -4.8813 0.1077 -1.6526
C -3.1788 2.4930 -0.8580
H -3.4413 -0.5574 -1.3005
O 3.0162 -2.6577 1.6571
H 3.9430 -1.3485 5.6452
C -0.0563 -0.2058 0.2927
C 0.8069 -2.3895 0.8505
C 1.9895 -1.8059 1.2704
N 4.6102 -3.2637 3.2238
H -1.0688 3.2613 -2.2720
N 3.0990 -1.6543 3.7822
C -2.4522 1.6137 -1.8861
N 5.8803 -3.2914 5.2533
H -1.1453 -2.0337 0.0282

## C/C(=N\c1ccc(Oc2n[nH]c(N)n2)cc1)[C@@]1(NN)CC[C@H]1N, C14H20N8O

Rotational constants (GHz): 0.795, 0.090, 0.087

43
C/C(=N\c1ccc(Oc2n[nH]c(N)n2)cc1)[C@@]1(NN)CC[C@H]1N
H -6.4324 3.3928 -3.4678
H 0.6614 -2.9536 -0.9986
H 2.2158 -0.5177 2.4151
H 4.4726 -0.0339 -0.2750
H 1.4299 0.8771 1.6414
H -1.9755 2.7802 -1.2600
H -6.3619 4.8866 -1.1652
C 4.3993 -1.1168 -0.2024
N 2.5872 -2.4677 -1.3328
N 2.6623 -2.9727 2.0961
O -3.4963 2.5323 0.9357
C 2.1892 0.1095 1.5251
C 3.5161 -2.6946 0.9561
H 4.5704 -1.0861 1.9951
N -4.7064 2.1985 -1.0872
H 2.1894 -1.7957 -1.9834
H -0.7011 -0.8951 1.7917
H 5.6979 -2.2452 1.2659
H 3.1911 -3.4692 2.8031
C -0.9814 -0.0889 1.1273
N -5.7174 4.1339 -1.0163
N -6.3225 2.6483 -2.7992
C -5.5837 2.9790 -1.6849
C -1.6946 1.9765 -0.5952
H -5.9740 1.8072 -3.2293
C 4.7264 -1.7680 1.1621
N -4.8931 4.1423 0.0826
C 1.9120 -0.7531 0.3266
N 0.8451 -0.7036 -0.3789
N 1.5654 -3.4157 -0.9783
H 3.8310 -3.5923 0.4187
H 1.5766 -4.1359 -1.6862
H 3.1621 0.5889 1.4264
C -2.0882 0.7011 1.4132
H -0.0312 1.3332 -1.7896
C -0.2281 0.1413 -0.0233
H -2.6840 0.5307 2.2979
C -4.3367 2.9594 -0.0206
C -2.4347 1.7300 0.5529
H 4.9482 -1.5754 -1.0209
H 1.9241 -3.5965 1.7902
C -0.6046 1.1680 -0.8882
C 2.9740 -1.7386 -0.1400

## CC(C)CCc1cccc(C=O)c1, C12H16O

Rotational constants (GHz): 1.140, 0.483, 0.396

29
CC(C)CCc1cccc(C=O)c1
H 1.4511 1.7602 0.7654
C -0.9600 -0.5325 -1.3569
H -2.8018 2.8225 -0.8319
C 1.7831 0.0950 2.8126
C 1.7816 0.7788 0.4131
H 2.8735 0.1319 2.8573
H -0.3429 2.7288 -0.7439
H 2.9178 -1.6707 0.9695
H 1.6999 1.3699 -1.6493
H 1.4026 1.0739 3.1052
H 1.4282 -2.0160 0.0886
H 0.2261 -0.3024 1.4048
C 1.8278 -1.6703 1.0410
C -2.3549 -0.4844 -1.4073
C 1.3203 -0.2816 1.4107
C -3.0234 0.7202 -1.2172
H 1.6459 -0.3650 -1.4209
O -2.6543 -2.8108 -1.8192
C 1.2810 0.5811 -1.0215
H -4.2308 -1.5663 -1.6985
C -0.9075 1.8229 -0.9276
H 1.5430 -2.3993 1.7993
H -0.4714 -1.4856 -1.5126
C -2.2935 1.8799 -0.9773
C -0.2200 0.6170 -1.1166
C -3.1361 -1.7122 -1.6607
H 1.4438 -0.6345 3.5478
H -4.1048 0.7472 -1.2601
H 2.8756 0.8026 0.4061

## CNc1c(NOC(N)=O)csc1[C@@](OC)(C(=O)O)c1cc(Cl)n[nH]1, C12H14ClN5O5S

Rotational constants (GHz): 0.329, 0.130, 0.114

38
CNc1c(NOC(N)=O)csc1[C@@](OC)(C(=O)O)c1cc(Cl)n[nH]1
H 3.8049 -2.5972 0.7455
O 2.7392 -1.4283 -0.4927
H -0.1974 2.5171 1.2951
N 3.3647 2.8965 0.1588
O 1.2753 0.8605 -2.6534
C 2.2408 1.3045 1.3306
C 2.9251 2.5313 1.3524
H -2.1955 -2.7742 0.9804
N -3.0359 -0.0424 0.6120
N -5.4859 -2.2940 -0.4861
H -3.2129 0.5284 -0.2173
C 0.4518 -0.7383 -0.1287
C -1.0529 2.3780 0.6280
H 2.4451 -1.8567 -2.2978
C -4.5925 -1.2792 -0.5838
C -1.7950 -0.6919 0.4329
H -1.2943 3.3297 0.1611
O 2.0576 -1.2027 -2.9014
H 2.5188 -1.6878 1.5634
C 3.2965 -1.6402 0.8021
C 2.2949 0.9190 0.0070
H 3.0751 1.9949 -1.6368
O -4.0789 -1.0065 0.6568
C 1.8175 -0.3486 -0.6425
C -0.6630 0.0605 -0.0268
S 0.1106 -2.3807 0.2689
C -1.5188 -2.0061 0.6506
N 2.9869 1.8860 -0.6413
H 4.0081 -0.8544 1.0485
H -0.0603 1.6756 -1.0545
N -0.7952 1.3936 -0.4216
H 1.7774 0.7885 2.1513
O -4.2775 -0.6924 -1.5848
C 1.6984 -0.1575 -2.1706
H -5.8183 -2.5515 0.4243
H -6.1010 -2.4158 -1.2680
H -1.9061 2.0594 1.2221
Cl 3.1927 3.5229 2.7164